# Effects of one substituent (computed, gas phase, 298.15 K, from a machine-learned potential, ±0.02 eV)

## Bond dissociation enthalpy

substituent	molecule	product	bond dissociation enthalpy (eV)
acetyl	CC(=O)c1cccnc1C(=O)N=[N+]=[N-]	CC(=O)c1[c]ccnc1C(=O)N=[N+]=[N-] + [H]	4.873
aminomethyl	[N-]=[N+]=NC(=O)c1ncccc1CN	[N-]=[N+]=NC(=O)c1ncc[c]c1CN + [H]	4.873
cyclopropyl	[N-]=[N+]=NC(=O)c1ncccc1C1CC1	[N-]=[N+]=NC(=O)c1ncc[c]c1C1CC1 + [H]	4.844
hydroxy	[N-]=[N+]=NC(=O)c1ncccc1O	[N-]=[N+]=NC(=O)c1ncc[c]c1O + [H]	4.980
dimethylamino	CN(C)c1cccnc1C(=O)N=[N+]=[N-]	CN(C)c1[c]ccnc1C(=O)N=[N+]=[N-] + [H]	4.797
H	2-azidocarbonylpyridine, [N-]=[N+]=NC(=O)c1ccccn1	[N-]=[N+]=NC(=O)c1c[c]ccn1 + [H]	4.879
bromo	[N-]=[N+]=NC(=O)c1ncccc1Br	[N-]=[N+]=NC(=O)c1ncc[c]c1Br + [H]	4.933
cyano	N#Cc1cccnc1C(=O)N=[N+]=[N-]	N#Cc1[c]ccnc1C(=O)N=[N+]=[N-] + [H]	4.969

## Deprotonation enthalpy

substituent	molecule	product	deprotonation enthalpy (eV)
cyclobutyl	O=C(O)CPC1CCC1	O=C(O)[CH-]PC1CCC1	15.347
nitro	O=C(O)CP[N+](=O)[O-]	O=C(O)[CH-]P[N+](=O)[O-]	14.403
acetamido	CC(=O)NPCC(=O)O	CC(=O)NP[CH-]C(=O)O	14.898
carbamoyl	NC(=O)PCC(=O)O	NC(=O)P[CH-]C(=O)O	14.948
H	O=C(O)CP	O=C(O)[CH-]P	15.427
methoxy	COPCC(=O)O	COP[CH-]C(=O)O	15.188

## Proton affinity

substituent	molecule	product	proton affinity (eV)
vinyl	C=Cc1ccc2ccc(C)cc2n1	C=Cc1ccc2ccc(C)cc2[nH+]1	10.106
formyl	Cc1ccc2ccc(C=O)nc2c1	Cc1ccc2ccc(C=O)[nH+]c2c1	9.790
ethynyl	C#Cc1ccc2ccc(C)cc2n1	C#Cc1ccc2ccc(C)cc2[nH+]1	9.993
trifluoromethyl	Cc1ccc2ccc(C(F)(F)F)nc2c1	Cc1ccc2ccc(C(F)(F)F)[nH+]c2c1	9.591
cyano	Cc1ccc2ccc(C#N)nc2c1	Cc1ccc2ccc(C#N)[nH+]c2c1	9.439
bromo	Cc1ccc2ccc(Br)nc2c1	Cc1ccc2ccc(Br)[nH+]c2c1	9.731
fluoro	Cc1ccc2ccc(F)nc2c1	Cc1ccc2ccc(F)[nH+]c2c1	9.538
acetamido	CC(=O)Nc1ccc2ccc(C)cc2n1	CC(=O)Nc1ccc2ccc(C)cc2[nH+]1	10.265
dimethylamino	Cc1ccc2ccc(N(C)C)nc2c1	Cc1ccc2ccc(N(C)C)[nH+]c2c1	10.403
H	Cc1ccc2cccnc2c1	Cc1ccc2ccc[nH+]c2c1	9.984
methoxycarbonyl	COC(=O)c1ccc2ccc(C)cc2n1	COC(=O)c1ccc2ccc(C)cc2[nH+]1	10.100
ethyl	CCc1ccc2ccc(C)cc2n1	CCc1ccc2ccc(C)cc2[nH+]1	10.196
amino	Cc1ccc2ccc(N)nc2c1	Cc1ccc2ccc(N)[nH+]c2c1	10.149
carbamoyl	Cc1ccc2ccc(C(N)=O)nc2c1	Cc1ccc2ccc(C(N)=O)[nH+]c2c1	9.866
hydroxy	Cc1ccc2ccc(O)nc2c1	Cc1ccc2ccc(O)[nH+]c2c1	9.793
tert-butyl	Cc1ccc2ccc(C(C)(C)C)nc2c1	Cc1ccc2ccc(C(C)(C)C)[nH+]c2c1	10.266
phenyl	Cc1ccc2ccc(-c3ccccc3)nc2c1	Cc1ccc2ccc(-c3ccccc3)[nH+]c2c1	10.213
isopropyl	Cc1ccc2ccc(C(C)C)nc2c1	Cc1ccc2ccc(C(C)C)[nH+]c2c1	10.200
hydroxymethyl	Cc1ccc2ccc(CO)nc2c1	Cc1ccc2ccc(CO)[nH+]c2c1	10.146
methyl	Cc1ccc2ccc(C)nc2c1	Cc1ccc2ccc(C)[nH+]c2c1	10.135